Conformers of CO[C@H]1NCC[C@]1(Oc1nnno1)C(F)(F)F, computed (isolated molecules, atoms numbered as in the SMILES, hydrogens last, machine-learned potential, ±0.1 kcal/mol):

| conformer | shape | energy above the lowest (kcal/mol) |
| --- | --- | --- |
| 1 | C1-O2-C3-N4 88°; C6-C7-O8-C9 156°; C7-O8-C9-N10 5°; C6-C7-C14-F15 74° | 0.00 |
| 2 | C1-O2-C3-N4 68°; C6-C7-O8-C9 -36°; C7-O8-C9-N10 -1°; C6-C7-C14-F15 -168° | 0.93 |
| 3 | C1-O2-C3-N4 86°; C6-C7-O8-C9 150°; C7-O8-C9-N10 -161°; C6-C7-C14-F15 -177° | 1.83 |
| 4 | C1-O2-C3-N4 76°; C6-C7-O8-C9 -39°; C7-O8-C9-N10 3°; C6-C7-C14-F15 -38° | 1.90 |
| 5 | C1-O2-C3-N4 75°; C6-C7-O8-C9 67°; C7-O8-C9-N10 165°; C6-C7-C14-F15 67° | 2.68 |